Computed reaction enthalpies from bond strengths (isolated molecules, 298.15 K, bond dissociation enthalpies in kJ/mol, ±2 kJ/mol)

C=CCC(C)=CB(O)O + water (O) → CC(=CB(O)O)CO + ethylene (C=C): ΔH 56 kJ/mol
  broken: C-C in C=CCC(C)=CB(O)O 361, O-H in water (O) 496
  formed: C-O in CC(=CB(O)O)CO 339, C-H in ethylene (C=C) 462

C#CCC(CCN)=NC + hydrogen peroxide (OO) → C#CCC(CO)=NC + NCO: ΔH -233 kJ/mol
  broken: C-C in C#CCC(CCN)=NC 303, O-O in hydrogen peroxide (OO) 210
  formed: C-O in C#CCC(CO)=NC 359, C-O in NCO 387